**Calculated conformers (isolated molecules, atoms numbered as in the SMILES, hydrogens last, ±0.1 kcal/mol)**

O=[N+]([O-])[C@H]1C[C@@H]1CF

conformer: shape, ΔE (kcal/mol)
1: O1-N2-C4-C5 -34°; C5-C6-C7-F8 -147°, 0.00
2: O1-N2-C4-C5 -127°; C5-C6-C7-F8 -35°, 4.16

(4-nitrophenyl)cyclopropane, O=[N+]([O-])c1ccc(C2CC2)cc1

1: O1-N2-C4-C5 1°; C6-C7-C8-C9 -35°, 0.00
2: O1-N2-C4-C5 179°; C6-C7-C8-C9 -55°, 1.32

O=[N+]([O-])c1ccc([C@H]2C[C@H]2B(O)O)cc1

1: O1-N2-C4-C5 180°; C6-C7-C8-C9 -150°; C9-C10-B11-O12 -136°; C10-B11-O12-H22 179°; C10-B11-O13-H23 7°, 0.00
2: O1-N2-C4-C5 0°; C6-C7-C8-C9 -152°; C9-C10-B11-O12 -165°; C10-B11-O12-H22 180°; C10-B11-O13-H23 176°, 2.44

O=[N+]([O-])c1ccc([C@H]2C[C@@H]2B(O)O)cc1

1: O1-N2-C4-C5 1°; C6-C7-C8-C9 -31°; C9-C10-B11-O12 -32°; C10-B11-O12-H22 -180°; C10-B11-O13-H23 0°, 0.00
2: O1-N2-C4-C5 1°; C6-C7-C8-C9 -128°; C9-C10-B11-O12 145°; C10-B11-O12-H22 -1°; C10-B11-O13-H23 180°, 1.52
3: O1-N2-C4-C5 1°; C6-C7-C8-C9 147°; C9-C10-B11-O12 -28°; C10-B11-O12-H22 3°; C10-B11-O13-H23 180°, 1.63
4: O1-N2-C4-C5 -2°; C6-C7-C8-C9 145°; C9-C10-B11-O12 147°; C10-B11-O12-H22 -179°; C10-B11-O13-H23 179°, 2.53
5: O1-N2-C4-C5 -1°; C6-C7-C8-C9 -128°; C9-C10-B11-O12 -34°; C10-B11-O12-H22 -180°; C10-B11-O13-H23 180°, 4.00

O=[N+]([O-])c1ccc([C@H]2C[C@@H]2CCO)cc1

1: O1-N2-C4-C5 -180°; C6-C7-C8-C9 -27°; C9-C10-C11-C12 -152°; C10-C11-C12-O13 66°; C11-C12-O13-H26 -178°, 0.00
2: O1-N2-C4-C5 0°; C6-C7-C8-C9 144°; C9-C10-C11-C12 84°; C10-C11-C12-O13 63°; C11-C12-O13-H26 -179°, 0.00
3: O1-N2-C4-C5 1°; C6-C7-C8-C9 149°; C9-C10-C11-C12 88°; C10-C11-C12-O13 -64°; C11-C12-O13-H26 57°, 0.11
4: O1-N2-C4-C5 -1°; C6-C7-C8-C9 -37°; C9-C10-C11-C12 -156°; C10-C11-C12-O13 -61°; C11-C12-O13-H26 -69°, 0.42
5: O1-N2-C4-C5 -179°; C6-C7-C8-C9 -31°; C9-C10-C11-C12 87°; C10-C11-C12-O13 -65°; C11-C12-O13-H26 -179°, 0.60

O=[N+]([O-])c1ccc([C@H]2C[C@H]2CF)cc1

1: O1-N2-C4-C5 -178°; C6-C7-C8-C9 41°; C9-C10-C11-F12 155°, 0.00
2: O1-N2-C4-C5 0°; C6-C7-C8-C9 28°; C9-C10-C11-F12 -81°, 0.87
3: O1-N2-C4-C5 2°; C6-C7-C8-C9 31°; C9-C10-C11-F12 20°, 1.96